Reaction thermochemistry, calculated (isolated molecules, 298.15 K, ±0.9 kcal/mol):

{"reaction": "C#Cc1ncncc1C(=O)Nc1cocn1 + O[N+](=O)[O-] -> C#Cc1ncncc1C(=O)Nc1ncoc1[N+](=O)[O-] + O", "delta_h_kcal_per_mol": -18.4}
{"reaction": "C#Cc1ncncc1C(=O)Nc1cocn1 + C -> C#C + Cc1ncncc1C(=O)Nc1cocn1", "delta_h_kcal_per_mol": 4.3}
{"reaction": "C#Cc1ncncc1S + [H][H] -> C=Cc1ncncc1S", "delta_h_kcal_per_mol": -43.1}
{"reaction": "C#Cc1ncncc1S + O[N+](=O)[O-] -> C#Cc1nc([N+](=O)[O-])ncc1S + O", "delta_h_kcal_per_mol": -24.0}
{"reaction": "C#Cc1ncnnc1N=Cc1cccnn1 + [H][H] -> C=Cc1ncnnc1N=Cc1cccnn1", "delta_h_kcal_per_mol": -46.1}
{"reaction": "C#Cc1ncnnc1N=Cc1cccnn1 + ClCl -> C#Cc1ncnnc1N=Cc1cc(Cl)cnn1 + Cl", "delta_h_kcal_per_mol": -28.0}